## Calculated conformers (isolated molecules, atoms numbered as in the SMILES, hydrogens last, ±0.4 kJ/mol)

### C[C@H](Br)O[C@H]1[C@H](CN)NCC[C@@H]1C(=O)O[C@H](N)NC(C)(C)C

conformer	shape	relative energy (kJ/mol)
1	C1-C2-O4-C5 -134°; C2-O4-C5-C6 149°; C5-C6-C7-N8 -54°; C6-C7-N8-H31 -57°; C11-C12-C13-O14 -84°; O4 on C5 equatorial; C7 on C6 equatorial; C13 on C12 equatorial	0.0
2	C1-C2-O4-C5 -143°; C2-O4-C5-C6 160°; C5-C6-C7-N8 173°; C6-C7-N8-H31 -72°; C11-C12-C13-O14 -96°; O4 on C5 equatorial; C7 on C6 equatorial; C13 on C12 equatorial	4.1
3	C1-C2-O4-C5 -141°; C2-O4-C5-C6 157°; C5-C6-C7-N8 -180°; C6-C7-N8-H31 67°; C11-C12-C13-O14 -91°; O4 on C5 equatorial; C7 on C6 equatorial; C13 on C12 equatorial	5.8
4	C1-C2-O4-C5 -176°; C2-O4-C5-C6 92°; C5-C6-C7-N8 -57°; C6-C7-N8-H31 -48°; C11-C12-C13-O14 -54°; O4 on C5 equatorial; C7 on C6 equatorial; C13 on C12 equatorial	6.1
5	C1-C2-O4-C5 -162°; C2-O4-C5-C6 97°; C5-C6-C7-N8 -179°; C6-C7-N8-H31 70°; C11-C12-C13-O14 -57°; O4 on C5 equatorial; C7 on C6 equatorial; C13 on C12 equatorial	10.0

### C[C@H](Br)O[C@@H]1[C@H](C(=O)O[C@H](N)NC(C)(C)C)CCN[C@H]1CN

conformer	shape	relative energy (kJ/mol)
1	C1-C2-O4-C5 -166°; C2-O4-C5-C6 -112°; C5-C6-C7-O8 -71°; C6-C7-O9-C10 -174°; C7-O9-C10-N11 -74°; O4 on C5 equatorial; C7 on C6 axial; C21 on C20 equatorial	0.0
2	C1-C2-O4-C5 -159°; C2-O4-C5-C6 56°; C5-C6-C7-O8 155°; C6-C7-O9-C10 173°; C7-O9-C10-N11 -60°; O4 on C5 equatorial; C7 on C6 axial; C21 on C20 equatorial; hydrogen bond N11-H···O8 2.24 Å	7.4
3	C1-C2-O4-C5 -171°; C2-O4-C5-C6 -114°; C5-C6-C7-O8 -50°; C6-C7-O9-C10 179°; C7-O9-C10-N11 -70°; O4 on C5 equatorial; C7 on C6 axial; C21 on C20 equatorial	10.6
4	C1-C2-O4-C5 -77°; C2-O4-C5-C6 -67°; C5-C6-C7-O8 -100°; C6-C7-O9-C10 -166°; C7-O9-C10-N11 -164°; O4 on C5 equatorial; C7 on C6 axial; C21 on C20 equatorial	21.3
5	C1-C2-O4-C5 63°; C2-O4-C5-C6 -128°; C5-C6-C7-O8 -117°; C6-C7-O9-C10 179°; C7-O9-C10-N11 -73°	29.3

### Cl[C@H]1C[C@H](CC[C@H]2CCOC2)C[C@@H]2CCOCC[C@@H]21

conformer	shape	relative energy (kJ/mol)
1	C3-C4-C5-C6 59°; C4-C5-C6-C7 56°; C5-C6-C7-C8 60°; Cl1 on C2 axial; C5 on C4 equatorial; C14 on C13 equatorial; C18 on C19 axial	0.0
2	C3-C4-C5-C6 62°; C4-C5-C6-C7 171°; C5-C6-C7-C8 64°; Cl1 on C2 axial; C5 on C4 equatorial; C14 on C13 equatorial; C18 on C19 axial	0.9
3	C3-C4-C5-C6 176°; C4-C5-C6-C7 -177°; C5-C6-C7-C8 68°; Cl1 on C2 axial; C5 on C4 equatorial; C14 on C13 equatorial; C18 on C19 axial	1.2
4	C3-C4-C5-C6 62°; C4-C5-C6-C7 177°; C5-C6-C7-C8 179°; Cl1 on C2 axial; C5 on C4 equatorial; C14 on C13 equatorial; C18 on C19 axial	1.4
5	C3-C4-C5-C6 176°; C4-C5-C6-C7 -163°; C5-C6-C7-C8 -51°; Cl1 on C2 axial; C5 on C4 equatorial; C14 on C13 equatorial; C18 on C19 axial	7.1

### Cl[C@H]1C[C@H](CC[C@@H]2CCOC2)C[C@H]2CCOCC[C@H]21

conformer	shape	relative energy (kJ/mol)
1	C3-C4-C5-C6 178°; C4-C5-C6-C7 -56°; C5-C6-C7-C8 -59°; Cl1 on C2 axial; C5 on C4 equatorial; C14 on C13 axial; C18 on C19 equatorial	0.0
2	C3-C4-C5-C6 58°; C4-C5-C6-C7 54°; C5-C6-C7-C8 174°; Cl1 on C2 axial; C5 on C4 equatorial; C14 on C13 axial; C18 on C19 equatorial	1.3
3	C3-C4-C5-C6 66°; C4-C5-C6-C7 176°; C5-C6-C7-C8 -67°; Cl1 on C2 axial; C5 on C4 equatorial; C14 on C13 axial; C18 on C19 equatorial	1.8
4	C3-C4-C5-C6 168°; C4-C5-C6-C7 178°; C5-C6-C7-C8 177°; Cl1 on C2 axial; C5 on C4 equatorial; C14 on C13 axial; C18 on C19 equatorial	3.1
5	C3-C4-C5-C6 60°; C4-C5-C6-C7 62°; C5-C6-C7-C8 -87°; Cl1 on C2 axial; C5 on C4 equatorial; C14 on C13 axial; C18 on C19 equatorial	4.2

### Cl[C@H]1C[C@H](CC[C@@H]2CCOC2)C[C@H]2CCOCC[C@@H]21

conformer	shape	relative energy (kJ/mol)
1	C3-C4-C5-C6 91°; C4-C5-C6-C7 -65°; C5-C6-C7-C8 -62°; Cl1 on C2 equatorial; C5 on C4 axial; C14 on C13 equatorial; C18 on C19 equatorial	0.0
2	C3-C4-C5-C6 59°; C4-C5-C6-C7 175°; C5-C6-C7-C8 179°	11.6
3	C3-C4-C5-C6 164°; C4-C5-C6-C7 176°; C5-C6-C7-C8 -66°	12.1
4	C3-C4-C5-C6 57°; C4-C5-C6-C7 175°; C5-C6-C7-C8 -67°	12.2
5	C3-C4-C5-C6 59°; C4-C5-C6-C7 177°; C5-C6-C7-C8 -64°	12.9

### C#CCCC(=O)/C=C(/O)C(=O)OC

conformer	shape	relative energy (kJ/mol)
1	C2-C3-C4-C5 180°; C3-C4-C5-O6 -16°; C4-C5-C7-C8 -79°; C7-C8-O9-H20 178°; C7-C8-C10-O11 180°; hydrogen bond O9-H···O11 2.04 Å	0.0
2	C2-C3-C4-C5 180°; C3-C4-C5-O6 0°; C4-C5-C7-C8 -142°; C7-C8-O9-H20 176°; C7-C8-C10-O11 -167°; hydrogen bond O9-H···O11 2.01 Å	1.6
3	C2-C3-C4-C5 175°; C3-C4-C5-O6 -26°; C4-C5-C7-C8 -75°; C7-C8-O9-H20 178°; C7-C8-C10-O11 -1°	6.1
4	C2-C3-C4-C5 178°; C3-C4-C5-O6 -47°; C4-C5-C7-C8 49°; C7-C8-O9-H20 180°; C7-C8-C10-O11 -175°; hydrogen bond O9-H···O11 2.02 Å	6.8
5	C2-C3-C4-C5 -178°; C3-C4-C5-O6 -103°; C4-C5-C7-C8 -126°; C7-C8-O9-H20 177°; C7-C8-C10-O11 -171°; hydrogen bond O9-H···O11 2.02 Å	7.0